## Reaction thermochemistry (calculated, isolated molecules, 298.15 K, ±2 kJ/mol)

| reaction | type | ΔH (kJ/mol) | Gibbs energy of reaction (kJ/mol) |
| --- | --- | --- | --- |
| O=C1CC1O + hydroxylamine, NO = ON=C1CC1O + water, O | oxime formation | -56.3 | -50.7 |
| O=C1CC1O + hydrogen, [H][H] = OC1CC1O | hydrogenation of the C=O bond | -132.9 | -94.6 |
| O=C1CC1[N+](=O)[O-] + hydrogen, [H][H] = O=[N+]([O-])C1CC1O | hydrogenation of the C=O bond | -145.0 | -106.7 |
| O=C1CC1[N+](=O)[O-] + methylamine, CN = CN=C1CC1[N+](=O)[O-] + water, O | imine formation with methylamine | -32.9 | -27.7 |